**Deprotonation enthalpies, computed (isolated molecules, 298.15 K, ±2 kJ/mol)**

CN(CS(C)(=O)=O)[N+](=O)[O-]:

| ion formed | atom | deprotonation enthalpy (kJ/mol) |
| --- | --- | --- |
| CN([CH-]S(C)(=O)=O)[N+](=O)[O-] | C | 1457 |
| [CH2-]S(=O)(=O)CN(C)[N+](=O)[O-] | C | 1484 |

CN(CS)[N+](=O)[O-]:

| ion formed | atom | deprotonation enthalpy (kJ/mol) |
| --- | --- | --- |
| CN(C[S-])[N+](=O)[O-] | S | 1416 |

CN(C[N+](=O)[O-])[N+](=O)[O-]:

| ion formed | atom | deprotonation enthalpy (kJ/mol) |
| --- | --- | --- |
| CN([CH-][N+](=O)[O-])[N+](=O)[O-] | C | 1427 |

CN(Cc1ccc(N)cc1)[N+](=O)[O-]:

| ion formed | atom | deprotonation enthalpy (kJ/mol) |
| --- | --- | --- |
| CN(Cc1ccc([NH-])cc1)[N+](=O)[O-] | N | 1489 |

COC(=O)CN(C)[N+](=O)[O-]:

| ion formed | atom | deprotonation enthalpy (kJ/mol) |
| --- | --- | --- |
| COC(=O)[CH-]N(C)[N+](=O)[O-] | C | 1473 |

C#CCCN=C=N:

| ion formed | atom | deprotonation enthalpy (kJ/mol) |
| --- | --- | --- |
| [C-]#CCCN=C=N | C | 1551 |